Calculated conformers (isolated molecules, atoms numbered as in the SMILES, hydrogens last, ±0.1 kcal/mol):

CO[C@@H]1CC[C@@H](S)[C@](OC)(OC(F)(F)F)[C@@](C)([N+](=O)[O-])C1:

conformer	shape	relative energy (kcal/mol)
1	C1-O2-C3-C4 -159°; C5-C6-S7-H31 179°; C6-C8-O9-C10 -57°; C6-C8-O11-C12 128°; C8-O11-C12-F13 -84°	0.00
2	C1-O2-C3-C4 -153°; C5-C6-S7-H31 168°; C6-C8-O9-C10 -26°; C6-C8-O11-C12 84°; C8-O11-C12-F13 65°	0.65
3	C1-O2-C3-C4 -154°; C5-C6-S7-H31 -175°; C6-C8-O9-C10 -47°; C6-C8-O11-C12 138°; C8-O11-C12-F13 32°	0.90
4	C1-O2-C3-C4 -67°; C5-C6-S7-H31 -176°; C6-C8-O9-C10 -48°; C6-C8-O11-C12 139°; C8-O11-C12-F13 -92°	1.19
5	C1-O2-C3-C4 -158°; C5-C6-S7-H31 54°; C6-C8-O9-C10 -126°; C6-C8-O11-C12 -28°; C8-O11-C12-F13 -125°	1.30

CO[C@@H]1CC[C@@H](S)C[C@@H]1O:

conformer	shape	relative energy (kcal/mol)
1	C1-O2-C3-C4 -159°; C5-C6-S7-H20 62°; C8-C9-O10-H24 -162°; O2 on C3 equatorial; S7 on C6 equatorial; O10 on C9 axial; hydrogen bond O10-H···O2 2.23 Å	0.00
2	C1-O2-C3-C4 -71°; C5-C6-S7-H20 180°; C8-C9-O10-H24 -171°; O2 on C3 equatorial; S7 on C6 equatorial; O10 on C9 axial; hydrogen bond O10-H···O2 2.22 Å	0.13
3	C1-O2-C3-C4 -159°; C5-C6-S7-H20 -178°; C8-C9-O10-H24 -161°; O2 on C3 equatorial; S7 on C6 equatorial; O10 on C9 axial; hydrogen bond O10-H···O2 2.21 Å	0.21
4	C1-O2-C3-C4 -176°; C5-C6-S7-H20 -59°; C8-C9-O10-H24 60°; O2 on C3 equatorial; S7 on C6 equatorial; O10 on C9 axial	3.83
5	C1-O2-C3-C4 -175°; C5-C6-S7-H20 -178°; C8-C9-O10-H24 61°; O2 on C3 equatorial; S7 on C6 equatorial; O10 on C9 axial	4.03

CO[C@@H]1CC[C@H](S)C[C@H]1O:

conformer	shape	relative energy (kcal/mol)
1	C1-O2-C3-C4 -75°; C5-C6-S7-H20 178°; C8-C9-O10-H24 172°; O2 on C3 equatorial; S7 on C6 axial; O10 on C9 equatorial	0.00
2	C1-O2-C3-C4 -75°; C5-C6-S7-H20 -65°; C8-C9-O10-H24 171°; O2 on C3 equatorial; S7 on C6 axial; O10 on C9 equatorial	0.06
3	C1-O2-C3-C4 -70°; C5-C6-S7-H20 61°; C8-C9-O10-H24 -61°; O2 on C3 axial; S7 on C6 equatorial; O10 on C9 axial	1.42
4	C1-O2-C3-C4 -157°; C5-C6-S7-H20 -62°; C8-C9-O10-H24 -174°; O2 on C3 axial; S7 on C6 equatorial; O10 on C9 axial	1.74
5	C1-O2-C3-C4 50°; C5-C6-S7-H20 180°; C8-C9-O10-H24 160°; O2 on C3 equatorial; S7 on C6 axial; O10 on C9 equatorial; hydrogen bond O10-H···O2 2.25 Å	1.95

CO[C@@H]1CC[C@@H](SC)[C@H](CO)[C@@H](S)N1:

conformer	shape	relative energy (kcal/mol)
1	C1-O2-C3-C4 -171°; C5-C6-S7-C8 70°; C6-C9-C10-O11 147°; C9-C10-O11-H30 71°; C9-C12-S13-H32 59°	0.00
2	C1-O2-C3-C4 -172°; C5-C6-S7-C8 -77°; C6-C9-C10-O11 -72°; C9-C10-O11-H30 170°; C9-C12-S13-H32 -67°	0.41
3	C1-O2-C3-C4 -172°; C5-C6-S7-C8 -81°; C6-C9-C10-O11 -74°; C9-C10-O11-H30 -84°; C9-C12-S13-H32 50°	0.54
4	C1-O2-C3-C4 -67°; C5-C6-S7-C8 70°; C6-C9-C10-O11 85°; C9-C10-O11-H30 -66°; C9-C12-S13-H32 -176°	2.06
5	C1-O2-C3-C4 -67°; C5-C6-S7-C8 -78°; C6-C9-C10-O11 -73°; C9-C10-O11-H30 170°; C9-C12-S13-H32 -82°	2.63

CO[C@@H]1CC[C@@H](SC)[C@H](CO)[C@H](S)N1:

conformer	shape	relative energy (kcal/mol)
1	C1-O2-C3-C4 -169°; C5-C6-S7-C8 -74°; C6-C9-C10-O11 170°; C9-C10-O11-H30 179°; C9-C12-S13-H32 -88°	0.00
2	C1-O2-C3-C4 -80°; C5-C6-S7-C8 -160°; C6-C9-C10-O11 -59°; C9-C10-O11-H30 -48°; C9-C12-S13-H32 -61°; hydrogen bond O11-H···N14 2.01 Å	0.53
3	C1-O2-C3-C4 -166°; C5-C6-S7-C8 -75°; C6-C9-C10-O11 -59°; C9-C10-O11-H30 -39°; C9-C12-S13-H32 155°; hydrogen bond O11-H···N14 2.03 Å	0.85
4	C1-O2-C3-C4 -78°; C5-C6-S7-C8 63°; C6-C9-C10-O11 -60°; C9-C10-O11-H30 -46°; C9-C12-S13-H32 -65°; hydrogen bond O11-H···N14 1.99 Å	1.39
5	C1-O2-C3-C4 -69°; C5-C6-S7-C8 -76°; C6-C9-C10-O11 81°; C9-C10-O11-H30 -54°; C9-C12-S13-H32 -104°	2.37

CO[C@@H]1CC[C@H](SC)[C@@H](CO)[C@@H](S)N1:

conformer	shape	relative energy (kcal/mol)
1	C1-O2-C3-C4 -70°; C5-C6-S7-C8 75°; C6-C9-C10-O11 59°; C9-C10-O11-H30 42°; C9-C12-S13-H32 -156°; hydrogen bond O11-H···N14 2.03 Å	0.00
2	C1-O2-C3-C4 -172°; C5-C6-S7-C8 75°; C6-C9-C10-O11 74°; C9-C10-O11-H30 -168°; C9-C12-S13-H32 66°	2.39
3	C1-O2-C3-C4 -79°; C5-C6-S7-C8 73°; C6-C9-C10-O11 -145°; C9-C10-O11-H30 -49°; C9-C12-S13-H32 71°	3.56
4	C1-O2-C3-C4 -82°; C5-C6-S7-C8 -62°; C6-C9-C10-O11 -86°; C9-C10-O11-H30 68°; C9-C12-S13-H32 -74°	4.31
5	C1-O2-C3-C4 -163°; C5-C6-S7-C8 74°; C6-C9-C10-O11 -167°; C9-C10-O11-H30 -180°; C9-C12-S13-H32 -158°	4.38